**Calculated bond lengths and angles (isolated molecules, atoms numbered as in the SMILES, hydrogens last)**

O=C(O)C[N@@]1C[C@@H]1Br:

bond    length (Å)
O1=C2   1.198
C2-O3   1.338
C2-C4   1.522
C4-N5   1.455
N5-C6   1.465
C6-C7   1.474
C7-Br8  1.905
C7-N5   1.441

angle      value (degrees)
O1-C2-O3   122.7
O1-C2-C4   122.3
O3-C2-C4   114.9
C2-C4-N5   110.8
C4-N5-C6   117.2
C4-N5-C7   115.9
C6-N5-C7   61.0
N5-C6-C7   58.7
C6-C7-Br8  121.1
C6-C7-N5   60.3
Br8-C7-N5  117.0

C#CC1CCCC1 (ethynylcyclopentane):

bond   length (Å)
C1#C2  1.206
C2-C3  1.464
C3-C4  1.536
C4-C5  1.536
C5-C6  1.549
C6-C7  1.537
C7-C3  1.536

angle     value (degrees)
C1-C2-C3  178.8
C2-C3-C4  111.3
C2-C3-C7  111.3
C4-C3-C7  101.7
C3-C4-C5  104.2
C4-C5-C6  105.7
C5-C6-C7  105.7
C6-C7-C3  104.2

O=S(=O)(NC1CCCC1)[C@@]12CC[C@@H](CSc3nnco3)C[C@@H]1CC2:

bond     length (Å)
O1=S2    1.435
S2=O3    1.433
S2-N4    1.639
N4-C5    1.460
C5-C6    1.525
C6-C7    1.527
C7-C8    1.549
C8-C9    1.541
S2-C10   1.777
C10-C11  1.536
C11-C12  1.524
C12-C13  1.524
C13-C14  1.522
C14-S15  1.813
S15-C16  1.730
C16:N17  1.293
N17:N18  1.407
N18:C19  1.282
C19:O20  1.358
C13-C21  1.528
C21-C22  1.516
C22-C23  1.548
C23-C24  1.547
C9-C5    1.528
C22-C10  1.552
C24-C10  1.543
O20:C16  1.357

angle      value (degrees)
O1-S2-O3   120.9
O1-S2-N4   108.7
O1-S2-C10  107.2
O3-S2-N4   106.5
O3-S2-C10  107.9
N4-S2-C10  104.5
S2-N4-C5   120.5
N4-C5-C6   116.1
N4-C5-C9   111.7
C6-C5-C9   103.2
C5-C6-C7   102.4
C6-C7-C8   105.1
C7-C8-C9   105.9
C8-C9-C5   104.8

O=S(=O)(NC1CCCC1)[C@@]12CC[C@@H](CSc3nnco3)C[C@H]1CC2:

bond     length (Å)
O1=S2    1.434
S2=O3    1.432
S2-N4    1.643
N4-C5    1.462
C5-C6    1.530
C6-C7    1.543
C7-C8    1.547
C8-C9    1.526
S2-C10   1.802
C10-C11  1.521
C11-C12  1.546
C12-C13  1.549
C13-C14  1.523
C14-S15  1.813
S15-C16  1.729
C16:N17  1.294
N17:N18  1.407
N18:C19  1.282
C19:O20  1.358
C13-C21  1.544
C21-C22  1.508
C22-C23  1.543
C23-C24  1.559
C9-C5    1.526
C22-C10  1.535
C24-C10  1.557
O20:C16  1.358

angle      value (degrees)
O1-S2-O3   119.6
O1-S2-N4   106.8
O1-S2-C10  109.6
O3-S2-N4   108.3
O3-S2-C10  109.5
N4-S2-C10  101.5
S2-N4-C5   120.4
N4-C5-C6   111.3
N4-C5-C9   116.2
C6-C5-C9   103.4
C5-C6-C7   105.0
C6-C7-C8   105.9
C7-C8-C9   104.8
C8-C9-C5   102.2

C1C[C@@H]2OCN[C@@H]2N1:

bond   length (Å)
C1-C2  1.523
C2-C3  1.522
C3-O4  1.428
O4-C5  1.426
C5-N6  1.444
N6-C7  1.466
C7-N8  1.453
N8-C1  1.464
C7-C3  1.551

angle     value (degrees)
C2-C1-N8  101.9
C1-C2-C3  103.3
C2-C3-O4  112.5
C2-C3-C7  105.0
O4-C3-C7  104.9
C3-O4-C5  107.9
O4-C5-N6  107.3
C5-N6-C7  103.8
N6-C7-N8  114.1
N6-C7-C3  105.1
N8-C7-C3  104.6
C7-N8-C1  109.9